Calculated acidities of CC(C)c1csc(O)n1 (isolated molecules, 298.15 K, from a machine-learned potential, ±2 kJ/mol)

| ion formed | atom | deprotonation enthalpy (kJ/mol) |
| --- | --- | --- |
| CC(C)c1csc([O-])n1 | O | 1391 |